# Tautomers (computed, isolated molecules, 298.15 K, from a machine-learned potential, ±0.5 kcal/mol)

tautomer A,tautomer B,ΔH (A to B) (kcal/mol),ΔG (A to B) (kcal/mol),B at equilibrium (%)
C#CCOC(=O)C(N)SC,C#CCOC(O)=C(N)SC,21.4,21.4,<1
C#CCOC(=O)C(N)SC,C#CCOC(O)C(=N)SC,16.9,17.1,<1